Geometry (calculated, isolated molecules, Å, at the energy minimum)

31
C12H12Cl2FNO3
H -3.1557 -0.2410 -1.2711
H 4.3450 3.5012 -1.1626
O -1.0997 1.1074 -0.8086
H -0.9017 -2.7722 2.2029
H 1.9561 -0.7427 1.1112
O 0.7172 -0.2494 -0.8220
C -0.6004 0.0189 -0.7476
C -3.2956 -0.6812 0.8435
H 0.6614 1.7879 -2.5550
C 3.5719 2.7491 -1.1115
N 2.8240 -0.2985 0.8603
Cl -0.4195 -0.4821 2.3124
F -3.5307 -2.1915 -0.9555
H -4.3810 -0.6148 0.8877
O -0.8934 -2.1769 0.3175
H 3.4279 -0.1114 1.6429
C -1.3876 -1.2894 -0.6776
H -1.2027 -1.8127 -1.6161
H -2.9922 -1.5013 2.8304
C -1.2862 -1.9403 1.6242
H -3.2466 -2.7078 1.5650
Cl 5.0174 1.7279 0.9284
C 2.7022 0.7425 -0.0333
C 1.6248 0.8076 -0.9238
C 3.6667 1.7485 -0.1572
H 2.4147 3.5421 -2.7324
C 1.5113 1.7879 -1.8913
C -2.7773 -1.7495 1.7936
H -2.8848 0.2961 1.0979
C 2.4929 2.7677 -1.9848
C -2.8782 -1.0221 -0.5674

Structure: Nc1c(Cl)cccc1OC(=O)[C@H]1O[C@@H](Cl)CC[C@@H]1F

31
C12H8BrClFN5OS2
H -0.7049 -3.7684 1.7578
C 0.7431 2.0777 -1.8205
H -2.0673 -1.2361 -2.0799
C -1.7043 -1.7544 1.5377
C -2.2326 -0.8758 -0.2638
C 3.3807 -0.3014 -1.7658
S -1.0347 -2.8775 2.6982
N 2.6056 0.6513 -2.1940
H 1.1694 -1.2603 1.9496
H -3.2757 1.4538 -0.4361
C 0.3186 0.9684 0.7119
C 3.2302 -0.9458 -0.5301
C -0.2914 2.5244 -1.0411
S -1.8714 2.5018 1.2354
Cl -4.5875 1.5416 1.5040
H 0.1423 0.5732 1.7033
F 4.0523 -1.9432 -0.1737
H 0.9381 2.4934 -2.7985
C 1.5969 1.0445 -1.3662
C -0.5079 1.9639 0.2396
C 2.2217 -0.5895 0.3356
N -2.6217 -0.0641 0.7355
N -1.6583 -1.9648 0.1849
C 1.3710 0.4748 -0.0890
O -2.4440 -0.5400 -1.5309
Br 4.7884 -0.8684 -2.8840
H 2.6305 -2.0439 1.6669
C -3.0769 1.2856 0.6178
N 2.0924 -1.2020 1.5521
N -2.2557 -0.6292 1.9320
H -0.9469 3.3106 -1.3888

Structure: Nc1c(F)c(Br)nc2ccc(S[C@H](Cl)n3nc(S)nc3O)cc12

35
C14H14FN5O
F 3.9542 0.2120 -2.1932
C -0.5824 2.1308 0.0179
N -0.0229 0.9564 0.3880
C 2.8490 -0.2684 -1.5824
H -2.2587 4.1597 -0.4229
N -0.5349 -1.6467 0.4052
C -0.2329 -3.9103 -0.5539
C -0.6156 -3.0822 0.6630
H 1.5725 2.6287 -1.1007
C 2.0023 0.6715 -0.9869
C 1.2167 -3.6140 -0.9104
H -1.6269 -3.3008 1.0008
H -0.4466 0.4503 1.1528
C 0.6117 -1.2299 -0.3254
H 0.0629 -3.3142 1.4869
H 3.3293 -2.2800 -2.0446
H -3.9310 5.0863 1.2359
N -2.6500 2.7926 3.1386
H -1.1583 1.4807 2.7386
H -0.3689 -4.9723 -0.3503
C 0.8662 0.1548 -0.3617
N -3.4236 3.7952 2.7286
C -3.2759 4.2655 1.4911
O -0.3365 2.7124 -1.0306
C -1.5687 2.7081 0.9888
H 3.1411 2.2189 -1.5357
C -2.3604 3.7594 0.5749
H -0.8885 -3.6454 -1.3870
N 2.3573 2.0091 -0.9394
C 1.4867 -2.1298 -0.9235
H -1.3794 -1.3167 -0.0458
C -1.7548 2.2715 2.3026
H 1.4701 -4.0359 -1.8834
C 2.6251 -1.6207 -1.5561
H 1.8718 -4.0965 -0.1796

Structure: Nc1c(F)cc2c(c1NC(=O)c1ccnnc1)NCCC2

18
C7H5F4NO
C 0.0619 -0.3165 0.4173
C 2.1511 -0.2478 1.4606
O 0.8074 -0.2492 1.6023
F -2.0032 1.8907 -1.5056
C -0.9016 -1.5565 -1.3886
N -0.3746 2.0654 0.6680
H -1.0992 2.7447 0.5113
H -2.1847 -0.3975 -2.6942
H -1.0311 -2.4825 -1.9269
F 2.5734 0.7009 0.6306
F 2.6756 -0.0344 2.6537
C -1.5465 -0.4016 -1.8236
H 0.3980 -2.3993 0.1131
C -1.3720 0.7660 -1.1151
F 2.6148 -1.4097 1.0007
C -0.1002 -1.5160 -0.2555
H -0.1007 1.9818 1.6321
C -0.5683 0.8615 0.0198

Structure: Nc1c(F)cccc1OC(F)(F)F

30
C8H7F4N7O2S2
C 0.7188 1.7728 1.9025
F 2.2336 -0.6300 -1.9172
H 1.2540 0.6076 -0.2605
H -1.0340 0.7821 1.5909
H -0.4699 3.7182 -0.9730
C -0.2207 -0.9634 -0.2872
S 1.6928 3.1233 3.5540
N 1.9788 2.0418 1.4193
H -1.0247 -4.6999 -0.5351
N 0.1842 2.9650 -1.1172
C 0.6960 -1.9475 -0.6843
H 0.9443 3.1724 -1.7470
O -0.1347 1.0115 -2.6622
F 2.8390 -2.6265 -1.4103
H -2.5855 0.3346 -0.0008
F -2.9943 -3.1941 0.2589
C -0.8007 -3.6448 -0.4620
N 2.6363 2.7896 2.2445
N 0.3880 2.2948 3.0686
C 2.1431 -1.5899 -0.9869
S -0.5431 1.5383 -1.4046
C -1.5208 -1.3871 0.0354
C -1.7648 -2.7577 -0.0558
F 2.7470 -1.1164 0.1180
H -3.4044 -1.0054 0.5996
N -0.1299 0.9806 1.1945
N 0.4320 -3.2423 -0.7765
N -2.5139 -0.5461 0.4965
C 0.1870 0.4825 -0.1056
O -1.9334 1.7359 -1.0964

Structure: Nc1c(F)cnc(C(F)(F)F)c1[C@H](Nc1nnsn1)S(N)(=O)=O

32
C10H8ClFN6O5S
N 1.7312 1.8275 -2.5522
O -4.7013 -0.0250 0.2687
H -1.0031 -1.2611 -0.6028
C 0.4558 2.2749 -0.5660
C -1.1355 -0.8363 0.3899
C -2.5762 -0.8511 0.8424
N 3.3048 -2.1298 -0.3948
Cl 1.9560 -0.5441 -3.5908
C 2.2377 -0.5409 1.4929
H -5.2048 0.3976 -0.4392
O -0.5305 -3.2116 1.2761
H -2.6814 -0.3590 1.8085
O -3.0772 0.2077 -1.2616
N 3.9648 -1.0826 0.0739
C 1.4778 -1.5840 1.0029
C 1.2707 2.6372 -1.6273
H -2.9236 -1.8787 0.9607
F 1.6114 3.9169 -1.7251
C 0.1404 0.9160 -0.5768
O -0.6549 0.4930 0.4392
C -3.4446 -0.1650 -0.1795
H 1.8778 0.1217 2.2679
O -0.3037 -1.2822 2.8485
N 3.4619 -0.2989 1.0145
H -0.7815 2.8576 0.9150
C 1.3624 0.5667 -2.4247
N 0.0578 3.1385 0.4360
H 1.5696 -3.2415 -0.3819
H 0.0640 4.1105 0.1757
S -0.1776 -1.8513 1.5429
N 0.5817 0.0613 -1.4784
C 2.0700 -2.3839 0.0454

Structure: Nc1c(F)nc(Cl)nc1O[C@H](CC(=O)O)S(=O)(=O)c1cnnnc1